# Proton affinities (calculated, gas phase, 298.15 K, machine-learned potential, ±0.5 kcal/mol)

## NC1CCN(N)C1

| ion formed | atom | proton affinity (kcal/mol) |
| --- | --- | --- |
| NC1CC[NH+](N)C1 | N | 231.0 |
| NN1CCC([NH3+])C1 | N | 228.3 |
| NC1CCN([NH3+])C1 | N | 228.0 |

## CN(C)NCC(=O)O

| ion formed | atom | proton affinity (kcal/mol) |
| --- | --- | --- |
| C[NH+](C)NCC(=O)O | N | 227.6 |
| CN(C)[NH2+]CC(=O)O | N | 218.9 |

## CCC(N)(O)CC1CO1

| ion formed | atom | proton affinity (kcal/mol) |
| --- | --- | --- |
| CCC([NH3+])(O)CC1CO1 | N | 225.6 |